## Conformers, computed (gas phase, atoms numbered as in the SMILES, hydrogens last, from a machine-learned potential, ±0.1 kcal/mol)

### O/C=C\C=C\c1ccccc1

conformer	shape	energy above the lowest (kcal/mol)
1	H12-O1-C2-C3 -1°; C2-C3-C4-C5 179°; C4-C5-C6-C7 -8°	0.00
2	H12-O1-C2-C3 179°; C2-C3-C4-C5 -180°; C4-C5-C6-C7 -179°	0.12
3	H12-O1-C2-C3 -6°; C2-C3-C4-C5 -38°; C4-C5-C6-C7 161°	1.08
4	H12-O1-C2-C3 -180°; C2-C3-C4-C5 -1°; C4-C5-C6-C7 -10°	2.47

### OC/C=C/C=C/B(O)O

conformer	shape	energy above the lowest (kcal/mol)
1	H10-O1-C2-C3 55°; O1-C2-C3-C4 -120°; C3-C4-C5-C6 179°; C5-C6-B7-O8 180°; C6-B7-O8-H17 0°	0.00
2	H10-O1-C2-C3 -179°; O1-C2-C3-C4 -1°; C3-C4-C5-C6 180°; C5-C6-B7-O8 -180°; C6-B7-O8-H17 0°	0.60
3	H10-O1-C2-C3 171°; O1-C2-C3-C4 127°; C3-C4-C5-C6 -180°; C5-C6-B7-O8 -180°; C6-B7-O8-H17 -180°	3.68
4	H10-O1-C2-C3 62°; O1-C2-C3-C4 118°; C3-C4-C5-C6 -180°; C5-C6-B7-O8 0°; C6-B7-O8-H17 180°	3.87

### OC/C=C/C=C\B(O)O

conformer	shape	energy above the lowest (kcal/mol)
1	H10-O1-C2-C3 56°; O1-C2-C3-C4 3°; C3-C4-C5-C6 178°; C5-C6-B7-O8 -7°; C6-B7-O8-H17 180°	0.00
2	H10-O1-C2-C3 -56°; O1-C2-C3-C4 122°; C3-C4-C5-C6 177°; C5-C6-B7-O8 145°; C6-B7-O8-H17 178°	1.08
3	H10-O1-C2-C3 57°; O1-C2-C3-C4 4°; C3-C4-C5-C6 179°; C5-C6-B7-O8 -4°; C6-B7-O8-H17 179°	2.72

### OC/C=C\C=C/B(O)O

conformer	shape	energy above the lowest (kcal/mol)
1	H10-O1-C2-C3 -54°; O1-C2-C3-C4 120°; C3-C4-C5-C6 179°; C5-C6-B7-O8 -178°; C6-B7-O8-H17 0°	0.00
2	H10-O1-C2-C3 172°; O1-C2-C3-C4 139°; C3-C4-C5-C6 177°; C5-C6-B7-O8 -6°; C6-B7-O8-H17 180°	1.10
3	H10-O1-C2-C3 -41°; O1-C2-C3-C4 -60°; C3-C4-C5-C6 -179°; C5-C6-B7-O8 179°; C6-B7-O8-H17 -180°	3.79
4	H10-O1-C2-C3 179°; O1-C2-C3-C4 176°; C3-C4-C5-C6 178°; C5-C6-B7-O8 3°; C6-B7-O8-H17 -180°	3.85

### OC/C=C\C=C\B(O)O

conformer	shape	energy above the lowest (kcal/mol)
1	H10-O1-C2-C3 -57°; O1-C2-C3-C4 123°; C3-C4-C5-C6 179°; C5-C6-B7-O8 0°; C6-B7-O8-H17 -180°	0.00
2	H10-O1-C2-C3 -54°; O1-C2-C3-C4 -41°; C3-C4-C5-C6 -180°; C5-C6-B7-O8 2°; C6-B7-O8-H17 1°	3.41
3	H10-O1-C2-C3 -175°; O1-C2-C3-C4 -138°; C3-C4-C5-C6 -179°; C5-C6-B7-O8 0°; C6-B7-O8-H17 -180°	3.55
4	H10-O1-C2-C3 179°; O1-C2-C3-C4 169°; C3-C4-C5-C6 179°; C5-C6-B7-O8 -179°; C6-B7-O8-H17 180°	3.70

### OC/C=C/C=C\C(F)(F)F

conformer	shape	energy above the lowest (kcal/mol)
1	H11-O1-C2-C3 59°; O1-C2-C3-C4 -121°; C3-C4-C5-C6 -180°; C5-C6-C7-F8 1°	0.00
2	H11-O1-C2-C3 65°; O1-C2-C3-C4 4°; C3-C4-C5-C6 178°; C5-C6-C7-F8 -135°	0.13
3	H11-O1-C2-C3 -172°; O1-C2-C3-C4 -129°; C3-C4-C5-C6 179°; C5-C6-C7-F8 -127°	0.95
4	H11-O1-C2-C3 -69°; O1-C2-C3-C4 -119°; C3-C4-C5-C6 180°; C5-C6-C7-F8 -6°	1.44
5	H11-O1-C2-C3 -67°; O1-C2-C3-C4 -6°; C3-C4-C5-C6 -45°; C5-C6-C7-F8 -159°	3.27